Computed isomers of C10H21NOS (isolated molecules, 298.15 K, ±0.02 eV)

isomer: ΔH relative to the lowest isomer listed (eV)
CC[C@H](CS)C(=O)NCC(C)(C)C: 0.000
CC[C@H]1CN[C@@](OC(C)C)(SC)C1: 0.931
CN1CSC[C@](CO)(C(C)(C)C)C1: 1.298
CO[C@H]1CCC[C@H](SC)C[C@@H]1CN: 1.339
C[C@H]1CC[C@H](N(O)C(C)(C)C)SC1: 2.046